## Calculated deprotonation enthalpies (isolated molecules, 298.15 K, machine-learned potential, ±2 kJ/mol)

### CP(C)n1ncnc1N

ion formed: atom, deprotonation enthalpy (kJ/mol)
CP(C)n1ncnc1[NH-]: N, 1475.5

### CP(CF)C1CCCN1

CP(CF)C1CCC[N-]1: N, 1582.0